Calculated conformers (isolated molecules, atoms numbered as in the SMILES, hydrogens last, ±0.1 kcal/mol):

CN(C)[C@]1(C)C[C@H](F)CC[C@@]2(C(=O)OCN)CCCS[C@H]21:

{"conformer": "1", "shape": "C1-N2-C4-C5 -174°; C10-C11-C12-O13 95°; C11-C12-O14-C15 177°; C12-O14-C15-N16 -73°; O14-C15-N16-H40 -59°; C10 on C11 equatorial; C12 on C11 axial; C4 on C21 axial", "energy_above_the_lowest_kcal_per_mol": 0.00}
{"conformer": "2", "shape": "C1-N2-C4-C5 40°; C10-C11-C12-O13 -83°; C11-C12-O14-C15 -175°; C12-O14-C15-N16 73°; O14-C15-N16-H40 -65°; C10 on C11 equatorial; C12 on C11 axial; C4 on C21 axial", "energy_above_the_lowest_kcal_per_mol": 0.02}
{"conformer": "3", "shape": "C1-N2-C4-C5 44°; C10-C11-C12-O13 -81°; C11-C12-O14-C15 -172°; C12-O14-C15-N16 71°; O14-C15-N16-H40 -96°; C10 on C11 equatorial; C12 on C11 axial; C4 on C21 axial", "energy_above_the_lowest_kcal_per_mol": 1.56}
{"conformer": "4", "shape": "C1-N2-C4-C5 -176°; C10-C11-C12-O13 -84°; C11-C12-O14-C15 -176°; C12-O14-C15-N16 -179°; O14-C15-N16-H40 61°; C10 on C11 equatorial; C12 on C11 axial; C4 on C21 axial", "energy_above_the_lowest_kcal_per_mol": 1.81}
{"conformer": "5", "shape": "C1-N2-C4-C5 41°; C10-C11-C12-O13 95°; C11-C12-O14-C15 174°; C12-O14-C15-N16 -72°; O14-C15-N16-H40 96°; C10 on C11 equatorial; C12 on C11 axial; C4 on C21 axial", "energy_above_the_lowest_kcal_per_mol": 2.44}

CN(C)[C@]1(C)C[C@H](F)CC[C@@]2(C(=O)OCN)CCCS[C@@H]21:

{"conformer": "1", "shape": "C1-N2-C4-C5 71°; C10-C11-C12-O13 180°; C11-C12-O14-C15 177°; C12-O14-C15-N16 71°; O14-C15-N16-H40 -65°; C10 on C11 equatorial; C12 on C11 axial; C4 on C21 equatorial", "energy_above_the_lowest_kcal_per_mol": 0.00}
{"conformer": "2", "shape": "C1-N2-C4-C5 72°; C10-C11-C12-O13 179°; C11-C12-O14-C15 179°; C12-O14-C15-N16 -74°; O14-C15-N16-H40 64°; C10 on C11 equatorial; C12 on C11 axial; C4 on C21 equatorial", "energy_above_the_lowest_kcal_per_mol": 0.38}
{"conformer": "3", "shape": "C1-N2-C4-C5 63°; C10-C11-C12-O13 -14°; C11-C12-O14-C15 -176°; C12-O14-C15-N16 -71°; O14-C15-N16-H40 -56°", "energy_above_the_lowest_kcal_per_mol": 1.41}
{"conformer": "4", "shape": "C1-N2-C4-C5 61°; C10-C11-C12-O13 158°; C11-C12-O14-C15 179°; C12-O14-C15-N16 73°; O14-C15-N16-H40 -61°", "energy_above_the_lowest_kcal_per_mol": 1.83}
{"conformer": "5", "shape": "C1-N2-C4-C5 93°; C10-C11-C12-O13 78°; C11-C12-O14-C15 -174°; C12-O14-C15-N16 174°; O14-C15-N16-H40 64°; C10 on C11 equatorial; C12 on C11 axial; C4 on C21 equatorial", "energy_above_the_lowest_kcal_per_mol": 4.13}

CN(C)[C@]1(C)C[C@@H](F)CC[C@]2(C(=O)OCN)CCCS[C@H]21:

{"conformer": "1", "shape": "C1-N2-C4-C5 -35°; C10-C11-C12-O13 -82°; C11-C12-O14-C15 177°; C12-O14-C15-N16 -70°; O14-C15-N16-H40 67°; C10 on C11 equatorial; C12 on C11 axial; C4 on C21 equatorial", "energy_above_the_lowest_kcal_per_mol": 0.00}
{"conformer": "2", "shape": "C1-N2-C4-C5 46°; C10-C11-C12-O13 135°; C11-C12-O14-C15 -178°; C12-O14-C15-N16 72°; O14-C15-N16-H40 58°; C10 on C11 equatorial; C12 on C11 axial; C4 on C21 equatorial", "energy_above_the_lowest_kcal_per_mol": 0.06}
{"conformer": "3", "shape": "C1-N2-C4-C5 -59°; C10-C11-C12-O13 140°; C11-C12-O14-C15 -176°; C12-O14-C15-N16 -177°; O14-C15-N16-H40 62°", "energy_above_the_lowest_kcal_per_mol": 0.99}
{"conformer": "4", "shape": "C1-N2-C4-C5 -60°; C10-C11-C12-O13 -32°; C11-C12-O14-C15 174°; C12-O14-C15-N16 -179°; O14-C15-N16-H40 59°", "energy_above_the_lowest_kcal_per_mol": 1.10}
{"conformer": "5", "shape": "C1-N2-C4-C5 -172°; C10-C11-C12-O13 -80°; C11-C12-O14-C15 177°; C12-O14-C15-N16 -172°; O14-C15-N16-H40 61°; C10 on C11 equatorial; C12 on C11 axial; C4 on C21 equatorial", "energy_above_the_lowest_kcal_per_mol": 1.46}

CN(C)[C@]1(C)C[C@@H](NC(=O)c2ccccc2)[C@H]2CCCO[C@@H]2C1:

{"conformer": "1", "shape": "C1-N2-C4-C5 57°; C6-C7-N8-C9 -73°; C7-N8-C9-O10 0°; N8-C9-C11-C12 -22°; N2 on C4 equatorial; C5 on C4 axial; N8 on C7 axial; C18 on C17 equatorial; O21 on C22 equatorial; C7 on C17 equatorial; C23 on C22 equatorial", "energy_above_the_lowest_kcal_per_mol": 0.00}
{"conformer": "2", "shape": "C1-N2-C4-C5 57°; C6-C7-N8-C9 -72°; C7-N8-C9-O10 -4°; N8-C9-C11-C12 -156°; N2 on C4 equatorial; C5 on C4 axial; N8 on C7 axial; C18 on C17 equatorial; O21 on C22 equatorial; C7 on C17 equatorial; C23 on C22 equatorial", "energy_above_the_lowest_kcal_per_mol": 0.07}
{"conformer": "3", "shape": "C1-N2-C4-C5 -74°; C6-C7-N8-C9 -136°; C7-N8-C9-O10 -5°; N8-C9-C11-C12 -156°; N2 on C4 equatorial; C5 on C4 axial; N8 on C7 axial; C18 on C17 equatorial; O21 on C22 equatorial; C7 on C17 equatorial; C23 on C22 equatorial", "energy_above_the_lowest_kcal_per_mol": 1.28}
{"conformer": "4", "shape": "C1-N2-C4-C5 -74°; C6-C7-N8-C9 -136°; C7-N8-C9-O10 -5°; N8-C9-C11-C12 -23°; N2 on C4 equatorial; C5 on C4 axial; N8 on C7 axial; C18 on C17 equatorial; O21 on C22 equatorial; C7 on C17 equatorial; C23 on C22 equatorial", "energy_above_the_lowest_kcal_per_mol": 1.42}
{"conformer": "5", "shape": "C1-N2-C4-C5 71°; C6-C7-N8-C9 -79°; C7-N8-C9-O10 -1°; N8-C9-C11-C12 22°", "energy_above_the_lowest_kcal_per_mol": 3.80}